**Bond dissociation enthalpy by substituent (calculated, isolated molecules, 298.15 K, ±0.02 eV)**

substituent	molecule	product	bond dissociation enthalpy (eV)
nitro	COOc1ncccc1[N+](=O)[O-]	COOc1ncc[c]c1[N+](=O)[O-] + [H]	5.005
phenyl	COOc1ncccc1-c1ccccc1	COOc1ncc[c]c1-c1ccccc1 + [H]	4.883
ethyl	CCc1cccnc1OOC	CCc1[c]ccnc1OOC + [H]	4.872
methyl	COOc1ncccc1C	COOc1ncc[c]c1C + [H]	4.877
H	COOc1ccccn1 (2-methylperoxypyridine)	COOc1c[c]ccn1 + [H]	4.870
methoxycarbonyl	COOc1ncccc1C(=O)OC	COOc1ncc[c]c1C(=O)OC + [H]	4.939
formyl	COOc1ncccc1C=O	COOc1ncc[c]c1C=O + [H]	4.979
carbamoyl	COOc1ncccc1C(N)=O	COOc1ncc[c]c1C(N)=O + [H]	4.997